Geometry (computed, isolated molecules, Å, at the energy minimum):

15
C3H9NOSi
H -2.149 0.529 1.491
H -1.326 -1.648 1.752
C -1.692 -0.083 0.708
H -2.209 0.102 -0.241
H -0.862 1.915 -0.663
H 2.712 -0.432 -1.950
O -1.841 -1.451 0.965
Si 2.063 -0.593 -0.633
H 2.811 0.176 0.379
H -0.357 -0.333 -1.442
C 0.323 0.056 -0.687
C -0.013 1.427 -0.200
N -0.290 0.274 0.640
H 0.766 2.087 0.153
H 2.063 -2.024 -0.273

Structure: OC[N@]1C[C@H]1[SiH3]

15
C3H9NOSi
N 0.558 -0.263 1.190
H -2.029 -0.672 -1.036
C -0.452 0.739 1.384
H 2.603 -0.289 0.548
H 1.565 0.973 -0.289
H -0.089 1.426 2.148
C 0.576 -0.990 -0.089
C 1.617 0.035 0.247
H -0.509 -1.934 -2.351
Si -0.625 -0.728 -1.500
H -0.323 0.448 -2.332
H -1.355 0.242 1.737
O -0.731 1.477 0.193
H -1.681 1.559 0.096
H 0.875 -2.023 0.053

Structure: OC[N@]1C[C@@H]1[SiH3]